Calculated positions (Å), molecules relaxed and distorted. Atoms in the order of the SMILES, hydrogens last

## C#CCC(=O)SCF

2.153 eV higher:
13
positions
C 2.461 -1.200 1.457
C 1.223 -1.540 1.086
C -0.195 -1.394 0.895
C -0.793 -0.291 0.241
O -1.980 -0.016 0.065
S 0.452 0.909 -0.479
C -0.711 1.850 -1.507
F -0.986 1.293 -2.767
H 3.500 -1.087 1.695
H -0.828 -1.463 1.726
H -0.338 -2.118 0.257
H -1.593 1.958 -0.947
H -0.288 2.991 -1.741

Relaxed:
13
positions
C 2.417 -1.185 1.494
C 1.248 -1.281 1.222
C -0.167 -1.391 0.895
C -0.755 -0.224 0.113
O -1.944 -0.082 0.006
S 0.442 0.865 -0.640
C -0.710 1.911 -1.525
F -1.014 1.393 -2.763
H 3.449 -1.096 1.730
H -0.770 -1.498 1.795
H -0.343 -2.279 0.284
H -1.626 1.991 -0.946
H -0.229 2.876 -1.663

## C=C(C)/C(C)=C/c1ccncc1

Relaxed:
25
positions
C -2.754 2.154 -0.135
C -2.185 0.993 0.226
C -2.981 -0.015 1.008
C -0.780 0.690 -0.110
C -0.029 1.697 -0.935
C -0.232 -0.475 0.296
C 1.152 -0.925 0.092
C 1.406 -2.244 -0.291
C 2.716 -2.668 -0.463
N 3.783 -1.888 -0.266
C 3.538 -0.635 0.123
C 2.265 -0.114 0.314
H -2.223 2.913 -0.689
H -3.779 2.367 0.132
H -2.517 -0.224 1.972
H -3.061 -0.960 0.471
H -3.986 0.360 1.188
H 0.922 1.301 -1.277
H -0.616 1.973 -1.810
H 0.161 2.611 -0.370
H -0.862 -1.190 0.809
H 0.588 -2.930 -0.465
H 2.921 -3.684 -0.774
H 4.408 -0.015 0.298
H 2.147 0.904 0.656

9.420 eV higher:
25
positions
C -2.856 2.106 -0.061
C -2.267 0.902 0.235
C -2.982 -0.104 0.866
C -0.728 0.806 -0.115
C 0.004 1.756 -1.154
C -0.319 -0.427 0.278
C 1.119 -0.944 0.220
C 1.412 -2.180 -0.386
C 2.836 -2.801 -0.402
N 3.717 -1.897 -0.435
C 3.421 -0.546 0.076
C 2.210 -0.183 0.185
H -2.110 2.998 -0.619
H -3.938 2.308 0.350
H -2.630 -0.149 1.963
H -2.934 -0.862 0.603
H -4.178 0.586 1.073
H 0.983 1.226 -1.230
H -0.743 1.970 -1.910
H 0.015 2.764 -0.448
H -0.721 -1.197 0.904
H 0.639 -2.942 -0.694
H 2.802 -3.717 -0.717
H 4.435 -0.198 0.250
H 2.230 0.903 0.608

## C[Si](C)(C)[C@](N)(C#N)CCl

Relaxed:
23
positions
C 1.782 0.659 1.149
Si 0.672 0.268 -0.294
C 0.398 1.773 -1.354
C 1.315 -1.165 -1.294
C -1.064 -0.226 0.396
N -1.964 -0.404 -0.744
C -1.491 0.848 1.308
N -1.775 1.756 1.971
C -0.950 -1.539 1.149
Cl -2.530 -2.080 1.804
H 1.979 -0.223 1.760
H 2.743 1.031 0.792
H 1.341 1.425 1.787
H 1.355 2.165 -1.702
H -0.102 2.565 -0.795
H -0.198 1.540 -2.237
H 2.217 -0.870 -1.833
H 0.572 -1.487 -2.023
H 1.573 -2.017 -0.666
H -2.102 0.474 -1.227
H -2.874 -0.713 -0.418
H -0.278 -1.456 1.998
H -0.618 -2.320 0.472

0.468 eV higher:
23
positions
C 1.767 0.643 1.153
Si 0.660 0.269 -0.323
C 0.403 1.743 -1.348
C 1.298 -1.149 -1.279
C -1.080 -0.269 0.418
N -1.931 -0.367 -0.742
C -1.488 0.829 1.314
N -1.791 1.752 1.972
C -0.935 -1.545 1.175
Cl -2.533 -2.114 1.823
H 1.982 -0.187 1.768
H 2.777 1.043 0.764
H 1.308 1.383 1.765
H 1.316 2.150 -1.693
H -0.138 2.541 -0.756
H -0.209 1.528 -2.261
H 2.208 -0.846 -1.846
H 0.556 -1.457 -2.019
H 1.573 -2.022 -0.646
H -2.101 0.447 -1.250
H -2.886 -0.734 -0.421
H -0.290 -1.497 1.992
H -0.628 -2.342 0.483

## O=C(O)Cc1ccnc(-c2ccccc2)n1

Relaxed:
26
positions
O 3.973 -1.979 2.067
C 2.951 -1.425 1.773
O 2.936 -0.233 1.170
C 1.590 -2.018 2.129
C 0.503 -1.833 1.110
C -0.293 -2.885 0.681
C -1.274 -2.582 -0.252
N -1.463 -1.354 -0.727
C -0.650 -0.398 -0.265
C -0.836 0.971 -0.787
C -0.163 2.054 -0.216
C -0.346 3.334 -0.719
C -1.201 3.547 -1.797
C -1.874 2.472 -2.367
C -1.697 1.190 -1.865
N 0.322 -0.596 0.636
H 2.008 -0.011 0.947
H 1.279 -1.522 3.052
H 1.742 -3.069 2.352
H -0.152 -3.889 1.051
H -1.933 -3.350 -0.635
H 0.495 1.892 0.625
H 0.177 4.166 -0.271
H -1.341 4.544 -2.188
H -2.539 2.631 -3.205
H -2.217 0.348 -2.297

6.819 eV higher:
26
positions
O 3.953 -1.940 2.031
C 2.835 -1.504 1.770
O 2.947 -0.267 1.191
C 1.565 -1.994 2.099
C 0.442 -1.923 1.051
C -0.205 -2.882 0.682
C -1.339 -2.546 -0.267
N -1.406 -1.186 -0.686
C -0.715 -0.347 -0.304
C -0.827 0.974 -0.809
C -0.112 1.993 -0.227
C -0.412 3.397 -0.839
C -1.149 3.522 -1.782
C -1.931 2.545 -2.400
C -1.716 1.217 -1.923
N 0.282 -0.588 0.518
H 1.982 0.036 0.959
H 1.310 -1.634 3.008
H 1.708 -3.052 2.179
H -0.095 -3.899 0.968
H -1.842 -3.329 -0.563
H 0.449 1.883 0.598
H 0.162 4.048 -0.244
H -1.371 4.552 -2.222
H -2.377 2.719 -3.187
H -2.309 0.385 -2.320

## CC(=O)C[C@H]1O[C@@H]1CN

Relaxed:
20
positions
C 1.664 1.724 -1.849
C 0.409 0.899 -1.872
O -0.669 1.363 -2.173
C 0.539 -0.559 -1.469
C 0.172 -0.767 -0.020
O 0.534 0.297 0.882
C -0.860 0.008 0.656
C -1.608 -0.523 1.846
N -0.818 -1.523 2.554
H 1.442 2.753 -2.112
H 2.100 1.671 -0.851
H 2.390 1.308 -2.548
H 1.561 -0.905 -1.628
H -0.131 -1.151 -2.093
H 0.379 -1.753 0.378
H -1.375 0.773 0.086
H -1.894 0.332 2.469
H -2.530 -0.986 1.489
H 0.025 -1.089 2.907
H -1.331 -1.872 3.350

0.345 eV higher:
20
positions
C 1.664 1.724 -1.849
C 0.409 0.899 -1.872
O -0.669 1.363 -2.173
C 0.539 -0.559 -1.469
C 0.172 -0.767 -0.020
O 0.534 0.297 0.882
C -0.809 -0.068 0.713
C -1.608 -0.523 1.846
N -0.818 -1.523 2.554
H 1.442 2.753 -2.112
H 2.100 1.671 -0.851
H 2.390 1.308 -2.548
H 1.561 -0.905 -1.628
H -0.131 -1.151 -2.093
H 0.379 -1.753 0.378
H -1.375 0.773 0.086
H -1.894 0.332 2.469
H -2.530 -0.986 1.489
H 0.025 -1.089 2.907
H -1.331 -1.872 3.350

## OC(O)(S)COC(F)(F)F

Relaxed:
15
positions
O -0.828 1.684 0.636
C -0.370 1.116 -0.547
O 0.843 1.661 -0.964
S -1.489 1.436 -1.953
C -0.251 -0.377 -0.301
O 0.825 -0.534 0.637
C 1.038 -1.788 1.060
F -0.008 -2.281 1.728
F 2.084 -1.780 1.864
F 1.283 -2.631 0.053
H -0.868 2.636 0.495
H 1.516 1.350 -0.348
H -2.594 1.151 -1.255
H -1.177 -0.761 0.121
H -0.005 -0.882 -1.230

3.229 eV higher:
15
positions
O -0.871 1.765 0.607
C -0.472 1.200 -0.574
O 0.758 1.693 -0.919
S -1.396 1.424 -2.037
C -0.107 -0.433 -0.313
O 0.817 -0.500 0.615
C 1.026 -1.771 1.098
F -0.029 -2.345 1.732
F 2.049 -1.909 1.962
F 1.290 -2.567 0.113
H -0.887 2.568 0.542
H 1.367 1.300 -0.347
H -2.648 1.214 -1.095
H -1.178 -0.683 0.173
H 0.041 -0.845 -1.198

## C[S@](=O)C=[N+]=[N-]

0.374 eV higher:
10
positions
C -1.084 0.471 -1.037
S 0.407 0.869 -0.117
O 1.492 0.917 -1.117
C 0.440 -0.661 0.757
N 1.008 -0.628 1.934
N 1.462 -0.565 2.967
H -1.920 0.365 -0.351
H -1.247 1.301 -1.721
H -0.935 -0.334 -1.532
H 0.357 -1.627 0.286

Relaxed:
10
positions
C -1.084 0.471 -1.037
S 0.407 0.869 -0.117
O 1.492 0.917 -1.117
C 0.440 -0.661 0.757
N 1.008 -0.628 1.934
N 1.462 -0.565 2.967
H -1.920 0.365 -0.351
H -1.247 1.301 -1.721
H -0.914 -0.444 -1.601
H 0.357 -1.627 0.286

## C[S@](=O)[C@@H]1C=CC2=CC=C[C@H]21

1.053 eV higher:
21
positions
C 1.719 1.338 1.880
S 2.063 1.299 0.117
O 1.393 2.488 -0.464
C 1.017 -0.139 -0.270
C 1.112 -0.463 -1.749
C -0.091 -0.778 -2.263
C -1.085 -0.675 -1.211
C -2.197 -1.319 -0.794
C -2.362 -1.041 0.636
C -1.341 -0.277 1.090
C -0.491 0.113 -0.078
H 0.660 1.547 2.019
H 1.998 0.388 2.332
H 2.315 2.144 2.301
H 1.394 -0.965 0.339
H 2.049 -0.456 -2.286
H -0.272 -1.106 -3.275
H -2.810 -1.997 -1.367
H -3.432 -1.514 1.413
H -1.251 0.118 2.091
H -0.638 1.185 -0.282

Relaxed:
21
positions
C 1.719 1.338 1.880
S 2.063 1.299 0.117
O 1.393 2.488 -0.464
C 1.017 -0.139 -0.270
C 1.112 -0.463 -1.749
C -0.091 -0.778 -2.263
C -1.085 -0.675 -1.211
C -2.197 -1.319 -0.794
C -2.362 -1.041 0.636
C -1.341 -0.277 1.090
C -0.491 0.113 -0.078
H 0.660 1.547 2.019
H 1.998 0.388 2.332
H 2.315 2.144 2.301
H 1.394 -0.965 0.339
H 2.049 -0.456 -2.286
H -0.272 -1.106 -3.275
H -2.810 -1.997 -1.367
H -3.185 -1.405 1.234
H -1.251 0.118 2.091
H -0.638 1.185 -0.282